Computed positions (Å) and forces (eV/Å, ±0.009), a distorted molecule. Atoms in the order of the SMILES, hydrogens last

N#Cc1ccc(/C=N\OC(=O)CC(F)(F)F)cc1

Energy above the relaxed shape: 0.393 eV

atom	x (Å)	y (Å)	z (Å)	Fx (eV/Å)	Fy (eV/Å)	Fz (eV/Å)
N1	2.323	2.409	5.613	-0.029	-0.012	0.003
C2	2.090	2.052	4.537	0.176	0.045	-0.193
C3	1.805	1.610	3.202	-2.024	-0.780	1.049
C4	0.607	0.949	2.927	-0.325	-0.108	0.260
C5	0.324	0.518	1.640	-0.004	0.005	0.012
C6	1.243	0.744	0.605	-0.198	-0.176	-0.374
C7	1.076	0.351	-0.797	-0.082	-0.052	-0.008
N8	0.152	-0.263	-1.439	0.018	0.011	0.006
O9	-0.917	-0.631	-0.603	0.020	0.009	-0.006
C10	-1.935	-1.279	-1.261	0.033	0.015	-0.040
O11	-2.870	-1.628	-0.613	-0.038	-0.013	0.029
C12	-1.756	-1.476	-2.744	-0.009	0.016	0.007
C13	-2.933	-2.178	-3.376	0.000	-0.034	-0.003
F14	-3.125	-3.398	-2.879	0.006	0.014	0.000
F15	-4.066	-1.491	-3.243	-0.003	0.009	0.005
F16	-2.704	-2.316	-4.691	0.003	0.004	-0.008
C17	2.441	1.409	0.899	-1.242	-1.070	-1.988
C18	2.636	1.790	2.160	5.894	3.308	1.599
H19	-0.101	0.775	3.723	-0.065	-0.032	-0.010
H20	-0.605	0.011	1.445	0.015	0.004	-0.001
H21	1.892	0.622	-1.458	0.001	0.001	-0.010
H22	-0.858	-2.058	-2.939	0.000	-0.001	-0.001
H23	-1.620	-0.515	-3.236	-0.001	-0.015	0.007
H24	3.156	1.589	0.107	0.054	0.071	0.189
H25	3.654	2.353	2.399	-2.201	-1.220	-0.521

Bond to hydrogen, length, relaxed length, force on H away from its neighbour:
C4–H19 1.079 1.079 0.040
C5–H20 1.076 1.076 -0.015
C7–H21 1.085 1.085 0.007
C12–H22 1.088 1.088 0.001
C12–H23 1.088 1.088 -0.017
C17–H24 1.082 1.082 -0.091
C18–H25 1.188 1.080 -2.570